## Isomers (computed, gas phase, 298.15 K)

### C13H15N3S (±0.012 eV)

isomer                             ΔH relative to the lowest isomer listed (eV)
C(=C\[C@@H]1CCCNC1)/c1ncc2ccsc2n1  0.000
C(=C/[C@@H]1CCCNC1)/c1ncc2ccsc2n1  0.091

### C18H26N2O3 (±0.04 eV)

isomer                                                       ΔH relative to the lowest isomer listed (eV)
CCCNc1cc2cccnc2c(OC)c1OC(C)(C)CCO                            0.000
O=C(C[C@@]12CCCCCC[C@H]1C[C@H](NO)[C@@H]2O)c1ccccn1          1.042
O=C(C[C@@]1(C#C[C@@H]2CCCCNC2)CC[C@H]([N+](=O)[O-])C1)C1CC1  4.389

### C6H12ClNS (±0.018 eV)

isomer                          ΔH relative to the lowest isomer listed (eV)
N[C@@H]1CC[C@@H](Cl)[C@H](S)C1  0.000
CS[C@@H]1CCC[C@@H](Cl)N1        0.162
CC(C)[C@@H]1CS[C@@H](Cl)N1      0.322
CS[C@@H]1C[C@H](N)C[C@H]1Cl     0.364
CSN1CCC(Cl)CC1                  0.710
CS/C=C/N(C)CCCl                 1.383
CSC1CCN(Cl)CC1                  1.444